Distorted molecules: calculated positions (Å), displacements from the relaxed shape (Å), forces (kcal/mol/Å, ±0.2) and work on the way back, half of force times distance (kcal/mol); atoms in the order of the SMILES, hydrogens last

# CC#C/C(C[N+](=O)[O-])=N/O

atom  x (Å)   y (Å)   z (Å)   dx (Å)  dy (Å)  dz (Å)  Fx (kcal/mol/Å)  Fy (kcal/mol/Å)  Fz (kcal/mol/Å)  work (kcal/mol)
C1    -2.967  -1.018  0.830   -0.045  0.032   0.019   150.8            -202.7           -1.6             6.7
C2    -1.561  -0.506  0.671   -0.027  0.115   -0.048  18.2             -21.5            3.6              1.6
C3    -0.347  -0.330  0.639   0.034   -0.066  -0.019  -29.4            9.4              -16.5            0.7
C4    1.021   0.178   0.393   0.072   -0.006  -0.058  -265.5           -34.0            -216.2           3.2
C5    1.346   0.579   -0.930  -0.072  -0.037  -0.012  76.6             -106.0           -55.6            0.5
N6    0.253   0.451   -2.021  -0.060  -0.055  -0.115  132.3            127.3            210.2            19.6
O7    -0.347  1.457   -1.893  0.073   -0.016  0.137   -95.0            65.5             -53.9            7.7
O8    0.156   -0.546  -2.494  -0.049  0.006   0.011   -57.5            -189.0           -138.7           -0.1
N9    1.619   0.175   1.352   -0.131  -0.041  -0.104  228.0            5.2              313.0            31.3
O10   2.922   0.686   1.171   -0.082  0.003   0.119   -152.9           26.8             -232.3           7.5
H11   -3.216  -1.665  -0.093  -0.022  -0.027  -0.031  8.0              22.5             35.2             0.9
H12   -3.505  -0.265  0.845   0.076   -0.079  -0.019  -131.6           152.9            16.3             11.2
H13   -2.959  -1.739  1.799   0.116   -0.082  0.097   -9.8             45.3             -52.0            4.9
H14   2.315   -0.033  -1.107  0.089   -0.010  0.153   -36.4            15.1             -13.5            2.7
H15   1.651   1.510   -0.962  -0.083  -0.145  -0.063  30.4             107.9            -2.8             9.0
H16   3.480   0.661   1.786   -0.026  -0.001  -0.084  133.8            -24.6            204.7            10.3

Sum of the work: 117.6 kcal/mol. Energy above the relaxed shape: 110.7 kcal/mol

# CS(=O)(=O)OCc1ccc(C(F)(F)F)cc1

atom  x (Å)   y (Å)   z (Å)   dx (Å)  dy (Å)  dz (Å)  Fx (kcal/mol/Å)  Fy (kcal/mol/Å)  Fz (kcal/mol/Å)  work (kcal/mol)
C1    0.867   -1.126  -2.293  0.045   0.024   0.025   -59.3            -1.6             -18.9            1.6
S2    1.957   0.194   -2.471  -0.040  0.040   -0.044  202.1            -260.8           60.1             10.6
O3    3.010   -0.241  -3.356  -0.038  0.024   -0.074  -29.2            9.4              22.8             0.2
O4    1.397   1.354   -2.598  0.091   -0.028  0.053   -150.0           269.9            -44.6            11.8
O5    2.643   0.215   -0.968  0.025   0.033   -0.001  -3.1             -28.6            -15.7            0.5
C6    2.093   1.068   0.072   0.014   -0.057  0.076   -79.2            50.9             -130.3           7.0
C7    0.695   0.689   0.517   -0.049  -0.003  -0.006  13.1             -9.3             2.8              0.3
C8    -0.515  1.322   0.085   -0.096  -0.019  -0.035  62.3             -11.2            21.5             3.3
C9    -1.712  0.905   0.596   -0.052  -0.007  0.016   30.2             15.9             -22.1            1.0
C10   -1.728  -0.175  1.453   0.004   0.000   0.012   -49.5            -14.8            -4.6             0.1
C11   -3.023  -0.688  1.929   0.035   -0.052  -0.043  -68.2            55.8             74.6             4.2
F12   -3.298  -0.164  3.285   -0.023  0.016   0.073   17.5             -11.8            -55.4            2.3
F13   -4.107  -0.217  1.222   -0.031  0.002   0.006   35.3             -23.7            11.3             0.5
F14   -3.115  -1.968  2.136   0.011   0.003   0.103   0.5              -16.0            -19.4            1.0
C15   -0.642  -0.861  1.839   -0.067  -0.029  -0.014  102.6            -27.5            24.1             3.2
C16   0.666   -0.390  1.374   0.008   0.005   -0.021  -64.2            -12.2            18.9             0.5
H17   1.370   -2.058  -2.072  0.023   -0.001  -0.039  4.4              2.9              4.5              0.0
H18   0.024   -0.879  -1.585  -0.037  0.007   0.004   26.5             -6.5             -12.6            0.5
H19   0.395   -1.211  -3.307  0.007   0.045   0.002   8.6              -1.8             17.4             0.0
H20   2.804   1.087   0.761   -0.027  -0.046  -0.020  62.5             -2.9             74.7             1.5
H21   2.074   2.061   -0.479  0.051   -0.044  -0.010  -3.5             -15.7            29.2             -0.1
H22   -0.345  2.181   -0.529  0.008   0.013   0.044   -13.1            7.3              -10.8            0.2
H23   -2.513  1.470   0.221   0.050   0.059   -0.041  -35.7            1.4              4.5              0.9
H24   -0.620  -1.738  2.576   0.024   -0.062  0.052   -12.2            33.6             -30.4            2.0
H25   1.570   -0.850  1.738   0.009   0.053   0.030   1.5              -2.8             -1.6             0.1

Sum of the work: 53.4 kcal/mol. Energy above the relaxed shape: 51.8 kcal/mol

# C=CC[C@H]1O[C@H]1[S@](C)=O

atom  x (Å)   y (Å)   z (Å)   dx (Å)  dy (Å)  dz (Å)  Fx (kcal/mol/Å)  Fy (kcal/mol/Å)  Fz (kcal/mol/Å)  work (kcal/mol)
C1    -1.454  1.705   2.627   -0.044  -0.003  -0.033  46.2             -20.4            13.5             1.2
C2    -1.072  0.838   1.667   0.021   -0.055  0.012   -51.9            27.3             -15.0            1.4
C3    0.254   0.204   1.532   0.030   0.017   -0.001  -6.8             -31.7            3.5              0.4
C4    1.029   0.642   0.362   0.061   -0.030  0.043   -11.5            65.2             -15.9            1.7
O5    1.900   -0.228  -0.295  0.000   0.006   0.008   24.1             -10.3            -8.8             0.1
C6    0.765   0.208   -1.006  0.027   0.069   0.017   -35.3            -70.7            56.9             2.4
S7    -0.470  -1.151  -1.325  -0.001  0.016   -0.036  -2.8             18.7             29.2             0.4
C8    0.535   -1.963  -2.503  0.034   0.026   0.050   -51.2            -58.5            -46.9            2.8
O9    -1.621  -0.514  -2.011  -0.006  -0.002  -0.048  5.7              -1.2             -3.8             -0.1
H10   -2.373  2.229   2.719   -0.002  0.029   0.018   -17.9            -0.1             -9.6             0.1
H11   -0.769  1.882   3.470   -0.052  -0.015  0.000   -4.2             1.0              -10.3            -0.1
H12   -1.830  0.658   0.866   -0.025  -0.068  0.013   19.8             -0.6             11.2             0.2
H13   0.838   0.428   2.377   0.004   0.062   -0.042  16.5             5.0              30.8             0.5
H14   0.175   -0.887  1.482   0.100   0.003   0.039   -3.7             1.7              0.5              0.2
H15   1.376   1.721   0.427   0.043   0.030   0.058   -3.4             -31.2            -1.0             0.6
H16   0.817   0.806   -1.811  -0.057  0.049   0.095   15.6             49.5             -63.9            2.3
H17   0.675   -1.336  -3.345  0.043   -0.036  0.040   4.8              19.0             -19.0            0.6
H18   1.457   -2.249  -2.101  -0.001  0.034   0.023   29.6             -10.6            18.5             0.0
H19   -0.034  -2.924  -2.943  0.024   -0.059  -0.069  26.4             47.9             30.3             2.1

Sum of the work: 16.6 kcal/mol. Energy above the relaxed shape: 16.9 kcal/mol

# COC(=O)[C@H]1CC[C@@H](OC(C)=O)C1=O

atom  x (Å)   y (Å)   z (Å)   dx (Å)  dy (Å)  dz (Å)  Fx (kcal/mol/Å)  Fy (kcal/mol/Å)  Fz (kcal/mol/Å)  work (kcal/mol)
C1    0.735   -1.847  2.803   0.005   -0.001  0.009   -11.3            -9.2             6.4              0.0
O2    0.105   -1.987  1.543   -0.004  -0.001  0.032   2.4              -4.3             -35.4            0.6
C3    -0.843  -1.091  1.244   0.007   0.005   -0.022  9.3              -7.5             47.8             0.5
O4    -1.271  -0.346  2.088   0.003   -0.037  0.017   -7.0             13.8             -4.1             0.3
C5    -1.369  -1.208  -0.127  -0.018  0.010   0.037   0.1              -24.2            -53.9            1.1
C6    -2.397  -0.135  -0.485  -0.012  0.004   -0.004  6.8              -12.9            -10.8            0.0
C7    -1.552  1.062   -0.863  -0.010  -0.028  -0.012  17.0             34.8             35.4             0.8
C8    -0.408  0.503   -1.692  0.019   0.007   0.006   -56.1            -36.9            -23.3            0.7
O9    0.764   1.200   -1.767  -0.015  -0.053  0.011   27.0             30.5             -29.7            1.2
C10   1.545   1.228   -0.708  0.005   -0.019  -0.040  -8.9             -27.6            61.0             1.0
C11   2.781   2.018   -0.854  -0.005  -0.034  0.008   14.9             35.4             -22.0            0.7
O12   1.236   0.642   0.325   0.002   -0.011  -0.011  7.6              12.4             -21.2            -0.1
C13   -0.246  -0.948  -1.177  -0.031  -0.023  -0.030  21.0             1.2              15.2             0.6
O14   0.657   -1.680  -1.502  0.014   -0.002  0.012   -18.3            5.9              1.3              0.1
H15   -0.037  -1.998  3.562   -0.041  0.004   -0.025  10.0             -0.2             4.6              0.3
H16   1.165   -0.868  2.901   0.006   -0.016  0.018   3.1              10.4             1.1              0.1
H17   1.517   -2.606  2.826   0.014   -0.001  0.002   -6.0             1.7              2.1              0.0
H18   -1.708  -2.252  -0.293  -0.019  -0.010  0.019   2.8              13.3             6.0              0.0
H19   -3.038  0.028   0.348   0.002   -0.026  -0.014  -12.6            9.2              12.5             0.2
H20   -3.006  -0.427  -1.352  -0.016  0.026   -0.019  4.1              -5.0             6.0              0.2
H21   -1.127  1.525   0.070   0.000   -0.003  0.015   -8.8             -11.5            -17.8            0.1
H22   -2.112  1.853   -1.355  -0.003  0.004   0.031   0.0              -1.9             -5.3             0.1
H23   -0.790  0.420   -2.742  -0.044  0.032   -0.007  12.1             0.0              15.2             0.3
H24   2.510   3.082   -1.141  -0.017  0.011   -0.001  7.3              -27.8            8.6              0.2
H25   3.378   2.026   0.069   0.013   -0.021  0.014   -10.5            -3.1             -10.0            0.1
H26   3.379   1.626   -1.697  0.012   0.003   -0.022  -6.0             3.3              10.2             0.1

Sum of the work: 9.3 kcal/mol. Energy above the relaxed shape: 9.4 kcal/mol